# Calculated tautomeric equilibria (gas phase, 298.15 K, from a machine-learned potential, ±0.4 kcal/mol)

| tautomer A | tautomer B | ΔH (A to B) (kcal/mol) | ΔG (A to B) (kcal/mol) |
| --- | --- | --- | --- |
| CC(=O)CC(C)(O)C#N | CC(O)=CC(C)(O)C#N | 11.9 | 12.0 |
| CC(=O)CC(C)(O)C#N | C=C(O)CC(C)(O)C#N | 12.1 | 12.6 |
| CCNC(=O)CC(=O)O | CCNC(=O)C=C(O)O | 8.5 | 9.3 |
| CCNC(=O)CC(=O)O | CCNC(O)=CC(=O)O | 6.4 | 6.8 |
| CCNC(=O)CC(=O)O | CCN=C(O)C=C(O)O | 23.1 | 23.9 |
| CCNC(=O)CC(=O)O | CCN=C(O)CC(=O)O | 14.3 | 14.7 |
| NC(=O)COS(=O)(=O)O | NC(O)=COS(=O)(=O)O | 27.4 | 26.6 |
| NC(=O)COS(=O)(=O)O | N=C(O)COS(=O)(=O)O | 13.0 | 13.4 |
| COc1cccc(O)n1 | COc1cccc(=O)[nH]1 | 4.4 | 4.3 |
| NNc1nccnn1 | N=NC1=NC=CNN1 | 31.9 | 31.7 |
| NNc1nccnn1 | N=NC1=NNC=CN1 | 21.5 | 22.2 |
| NNc1nccnn1 | NN=c1nccn[nH]1 | 8.4 | 8.4 |
| NNc1nccnn1 | NN=c1nncc[nH]1 | 17.9 | 17.9 |
| C=C(C)COC(C)=S | C=C(C)COC(=C)S | 15.0 | 15.1 |
| O=C(C1CC1)C1CC1 | OC(=C1CC1)C1CC1 | 26.0 | 25.3 |
| CON1CC(N)CC1=O | CON1CC(N)C=C1O | 18.7 | 18.8 |